# Calculated bond lengths and angles of CO[C@@H]1[C@@H]([C@@H](C)CBr)[C@H]2[C@@H](c3nnoc3C[C@@H]2C=O)N1C (isolated molecules, atoms numbered as in the SMILES, hydrogens last)

bond,length (Å)
C1-O2,1.411
O2-C3,1.422
C3-C4,1.556
C4-C5,1.539
C5-C6,1.530
C5-C7,1.518
C7-Br8,1.951
C4-C9,1.544
C9-C10,1.533
C10-C11,1.485
C11:N12,1.374
N12:N13,1.254
N13:O14,1.450
O14:C15,1.328
C15-C16,1.487
C16-C17,1.540
C17-C18,1.505
C18=O19,1.209
C10-N20,1.449
N20-C21,1.456
N20-C3,1.440
C17-C9,1.544
C15:C11,1.355

angle,value (degrees)
C1-O2-C3,112.2
O2-C3-C4,111.1
O2-C3-N20,110.2
C4-C3-N20,105.5
C3-C4-C5,109.6
C3-C4-C9,102.8
C5-C4-C9,117.8
C4-C5-C6,113.1
C4-C5-C7,115.8
C6-C5-C7,108.0
C5-C7-Br8,112.4
C4-C9-C10,102.4
C4-C9-C17,123.7
C10-C9-C17,108.9